Calculated isomers (gas phase, 298.15 K, ±0.01 eV):

**C12H22N2O3**

{"isomer": "COC(=O)[C@@H]1CN[C@@]2(CO)CC[C@H](CN)C[C@@H]12", "delta_h_relative_to_the_lowest_isomer_listed_ev": 0.011}
{"isomer": "COC(=O)[C@@H]1CN[C@@]2(CO)CC[C@@H](CN)C[C@H]12", "delta_h_relative_to_the_lowest_isomer_listed_ev": 0.217}
{"isomer": "COC(=O)[C@@H]1CN[C@@]2(CO)CC[C@@H](CN)C[C@@H]12", "delta_h_relative_to_the_lowest_isomer_listed_ev": 0.000}
{"isomer": "COC(=O)[C@@H]1CN[C@@]2(CO)CC[C@H](CN)C[C@H]12", "delta_h_relative_to_the_lowest_isomer_listed_ev": 0.120}

**C9H17N**

{"isomer": "C=C(/C=C/C(C)(C)C)CN", "delta_h_relative_to_the_lowest_isomer_listed_ev": 0.000}
{"isomer": "C=C(/C=C\\C(C)(C)C)CN", "delta_h_relative_to_the_lowest_isomer_listed_ev": 0.307}